**Reaction enthalpies from bond strengths, calculated (gas phase, 298.15 K, bond dissociation enthalpies in kJ/mol, machine-learned potential, ±2 kJ/mol)**

O=C(O)CCC1CCC1 + ClCl → Cl + O=C(O)C(Cl)CC1CCC1
Broken: H-C in O=C(O)CCC1CCC1 393.3, Cl-Cl in ClCl 242.0
Formed: H-Cl in Cl 431.1, C-Cl in O=C(O)C(Cl)CC1CCC1 312.9
ΔH = 635.3 - 744.0 = -108.7 kJ/mol